Bond strengths, computed (isolated molecules, 298.15 K, ±0.02 eV)

CCC1CC(C=O)CO1:

bond: radicals formed | bond dissociation enthalpy (eV)
C-C: CCC1C[CH]CO1 + formyl radical, [CH]=O | 3.528
C-C: ethyl radical, [CH2]C + O=CC1C[CH]OC1 | 3.738
C-H: CCC1C[C](C=O)CO1 + hydrogen atom, [H] | 3.810
C-H: CCC1CC([C]=O)CO1 + hydrogen atom, [H] | 3.890
C-C: methyl radical, [CH3] + [CH2]C1CC(C=O)CO1 | 3.954
C-H: CCC1CC(C=O)[CH]O1 + hydrogen atom, [H] | 4.030
C-H: CC[C]1CC(C=O)CO1 + hydrogen atom, [H] | 4.062
C-H: CCC1[CH]C(C=O)CO1 + hydrogen atom, [H] | 4.279
C-H: C[CH]C1CC(C=O)CO1 + hydrogen atom, [H] | 4.350
C-H: [CH2]CC1CC(C=O)CO1 + hydrogen atom, [H] | 4.410

COCCO[SiH2]C(=O)O:

C-Si: COCCO[SiH2] + O=[C]O | 3.725
C-O: methyl radical, [CH3] + [O]CCO[SiH2]C(=O)O | 3.732
C-C: [CH2]OC + [CH2]O[SiH2]C(=O)O | 3.805
C-O: methoxy radical, C[O] + [CH2]CO[SiH2]C(=O)O | 3.847
O-H: COCCO[SiH2]C([O])=O + hydrogen atom, [H] | 3.924
Si-H: COCCO[SiH]C(=O)O + hydrogen atom, [H] | 4.022
C-H: CO[CH]CO[SiH2]C(=O)O + hydrogen atom, [H] | 4.159
C-H: COC[CH]O[SiH2]C(=O)O + hydrogen atom, [H] | 4.203
C-H: [CH2]OCCO[SiH2]C(=O)O + hydrogen atom, [H] | 4.222
C-O: [CH2]COC + [O][SiH2]C(=O)O | 4.394
C-O: COCCO[SiH2][C]=O + hydroxyl radical, [OH] | 4.427
O-Si: COCC[O] + O=C(O)[SiH2] | 5.052